Vibrations (computed, gas phase, harmonic)

C=C([C@@H](C(=O)c1ccccc1)C1(OCC)CC1)[Si](C)(C)C, C18H26O2Si

Vibrational wavenumbers, cm⁻¹: 23, 27, 38, 41, 53, 82, 105, 118, 125, 133, 141, 152, 158, 168, 177, 185, 189, 193, 208, 217, 230, 260, 265, 294, 308, 341, 371, 408, 428, 432, 438, 481, 496, 555, 600, 624, 653, 668, 676, 694, 700, 702, 704, 744, 763, 776, 779, 794, 816, 822, 858, 861, 862, 869, 879, 901, 914, 950, 952, 961, 991, 998, 1003, 1014, 1017, 1025, 1043, 1050, 1059, 1077, 1104, 1110, 1156, 1174, 1181, 1184, 1192, 1200, 1238, 1257, 1284, 1287, 1294, 1303, 1310, 1324, 1334, 1351, 1387, 1403, 1435, 1452, 1454, 1455, 1459, 1463, 1468, 1472, 1478, 1482, 1491, 1504, 1506, 1525, 1528, 1629, 1645, 1647, 1738, 3023, 3027, 3027, 3032, 3036, 3045, 3082, 3104, 3107, 3107, 3114, 3115, 3117, 3125, 3129, 3136, 3140, 3146, 3182, 3191, 3200, 3205, 3208, 3212, 3232, 3244
Zero-point energy: 10.776 eV
Entropy at 298.15 K (vibrations below 60 cm^-1 counted as 60): 682.3 J/(mol K)
Rotational constants (GHz): 0.371, 0.224, 0.174

C[Si](C)(C)[P@@H]CCCl, C5H14ClPSi

Vibrational wavenumbers, cm⁻¹: 25, 53, 62, 108, 149, 157, 160, 167, 170, 191, 211, 214, 255, 299, 448, 628, 639, 683, 689, 702, 710, 719, 754, 769, 784, 827, 865, 867, 873, 1002, 1067, 1148, 1217, 1286, 1288, 1296, 1308, 1321, 1456, 1460, 1460, 1468, 1469, 1476, 1480, 1495, 2381, 3026, 3027, 3028, 3054, 3090, 3106, 3108, 3110, 3110, 3117, 3117, 3119, 3155
Zero-point energy: 4.862 eV
Entropy at 298.15 K (vibrations below 60 cm^-1 counted as 60): 485.2 J/(mol K)
Rotational constants (GHz): 2.306, 0.446, 0.428

CO[C@@H](O)/C=C\B(O)O, C4H9BO4

Vibrational wavenumbers, cm⁻¹: 50, 100, 111, 161, 197, 227, 291, 313, 356, 387, 463, 471, 577, 626, 681, 704, 749, 805, 854, 920, 1009, 1027, 1039, 1087, 1132, 1153, 1187, 1198, 1224, 1275, 1330, 1408, 1418, 1434, 1467, 1474, 1502, 1525, 1674, 3044, 3056, 3122, 3144, 3160, 3170, 3633, 3835, 3854
Zero-point energy: 3.944 eV
Entropy at 298.15 K (vibrations below 60 cm^-1 counted as 60): 405.9 J/(mol K)
Rotational constants (GHz): 2.939, 0.981, 0.860

O=C(Nc1cscn1)c1ccccc1, C10H8N2OS

Vibrational wavenumbers, cm⁻¹: 38, 45, 83, 97, 168, 203, 282, 306, 363, 410, 419, 485, 500, 546, 602, 625, 678, 692, 701, 717, 736, 748, 809, 835, 863, 868, 891, 916, 946, 986, 996, 1014, 1018, 1048, 1101, 1127, 1170, 1176, 1202, 1241, 1286, 1329, 1354, 1363, 1450, 1482, 1528, 1566, 1589, 1630, 1652, 1735, 3177, 3188, 3199, 3209, 3215, 3238, 3301, 3645
Zero-point energy: 4.450 eV
Entropy at 298.15 K (vibrations below 60 cm^-1 counted as 60): 448.2 J/(mol K)
Rotational constants (GHz): 2.300, 0.265, 0.240

CONc1cc[nH]c1/C=N\O, C6H9N3O2

Vibrational wavenumbers, cm⁻¹: 32, 61, 98, 154, 176, 192, 249, 262, 343, 394, 460, 476, 537, 586, 598, 667, 692, 738, 771, 832, 858, 870, 895, 936, 937, 989, 1073, 1088, 1119, 1184, 1189, 1217, 1281, 1312, 1356, 1366, 1434, 1461, 1468, 1484, 1488, 1518, 1522, 1596, 1700, 3015, 3086, 3139, 3201, 3256, 3275, 3522, 3676, 3853
Zero-point energy: 4.320 eV
Entropy at 298.15 K (vibrations below 60 cm^-1 counted as 60): 427.6 J/(mol K)
Rotational constants (GHz): 1.653, 0.824, 0.600